# Vibrations of CC(=O)C/C=C/C=C/C=C/[SiH3], C9H14OSi (computed, isolated molecules, harmonic)

Harmonic vibrations (cm^-1): 29, 31, 52, 66, 89, 128, 136, 160, 169, 211, 271, 304, 317, 355, 402, 488, 498, 551, 610, 645, 655, 780, 813, 817, 857, 898, 901, 947, 952, 957, 976, 982, 1002, 1036, 1042, 1092, 1146, 1155, 1171, 1220, 1260, 1276, 1303, 1318, 1326, 1334, 1368, 1394, 1470, 1479, 1486, 1609, 1664, 1690, 1777, 2243, 2247, 2252, 3044, 3050, 3112, 3115, 3119, 3130, 3138, 3144, 3149, 3152, 3168
Zero-point energy: 125.4 kcal/mol
Entropy at 298.15 K (vibrations below 60 cm^-1 counted as 60): 499.1 J/(mol K)
Rotational constants (GHz): 3.892, 0.201, 0.200